## Computed conformers of O=[N+]([O-])[C@@H]1CCC=C[C@@H]1B(O)O (isolated molecules, atoms numbered as in the SMILES, hydrogens last, machine-learned potential, ±0.4 kJ/mol)

conformer: shape | ΔE (kJ/mol)
1: O1-N2-C4-C5 -53°; C8-C9-B10-O11 -180°; C9-B10-O11-H21 180°; C9-B10-O12-H22 -15° | 0.00
2: O1-N2-C4-C5 -67°; C8-C9-B10-O11 102°; C9-B10-O11-H21 12°; C9-B10-O12-H22 179° | 5.20
3: O1-N2-C4-C5 -51°; C8-C9-B10-O11 -173°; C9-B10-O11-H21 180°; C9-B10-O12-H22 178° | 10.20